# Computed isomers (isolated molecules, 298.15 K, ±0.3 kcal/mol)

## C11H17NO2

isomer,enthalpy above the lowest of these (kcal/mol)
C=C[C@@H](OC/C=C\C1CCC1)C(N)=O,0.9
C=C[C@@H](OC/C=C/C1CCC1)C(N)=O,0.0

## C5H8N2O3

isomer,enthalpy above the lowest of these (kcal/mol)
CC/C=N/C(=O)C[N+](=O)[O-],0.0
CC/C=N\C(=O)C[N+](=O)[O-],1.1

## C6H6F2O

isomer,enthalpy above the lowest of these (kcal/mol)
C#C/C=C\[C@@H](O)C(F)F,0.9
C#C/C=C/[C@@H](O)C(F)F,0.0

## C12H12F3NO

isomer,enthalpy above the lowest of these (kcal/mol)
CC(=O)NC/C=C/c1cccc(C(F)(F)F)c1,0.0
CC(=O)NC/C=C\c1cccc(C(F)(F)F)c1,1.7

## C13H27N3OSi

isomer,enthalpy above the lowest of these (kcal/mol)
C[Si](C)(C)NC(=O)[C@@H]1CC[C@@H]2CC[C@H](NN)C[C@@H]21,0.8
C[Si](C)(C)NC(=O)[C@@H]1CC[C@@H]2CC[C@@H](NN)C[C@H]21,0.0
C[Si](C)(C)NC(=O)[C@@H]1CC[C@@H]2CC[C@@H](NN)C[C@@H]21,2.3
C[Si](C)(C)NC(=O)[C@@H]1CC[C@@H]2CC[C@H](NN)C[C@H]21,0.0

## C2H5ClO2Si

isomer,enthalpy above the lowest of these (kcal/mol)
O=C[SiH2]OCCl,4.5
O=C(O)[SiH2]CCl,0.0